## Computed heats of reaction (isolated molecules, 298.15 K, ±3 kJ/mol)

reaction: heat of reaction (kJ/mol)
CN(C)c1ccc2c(N(C)C)c[nH]c2c1 + chlorine (ClCl) → CN(C)c1c[nH]c2cc(N(C)CCl)ccc12 + hydrogen chloride (Cl): -143
CN(C)c1ccc2c(N(C)C)c[nH]c2c1 + chlorine (ClCl) → CN(C)c1ccc2c(N(C)C)c(Cl)[nH]c2c1 + hydrogen chloride (Cl): -110
CN(C)c1ccc2c(N(C)C)c[nH]c2c1 + nitric acid (O[N+](=O)[O-]) → CN(C)c1ccc2c(N(C)C)c[nH]c2c1[N+](=O)[O-] + water (O): -123
CN(C)c1ccc2c(N(C)C)c[nH]c2c1 + nitric acid (O[N+](=O)[O-]) → CN(C)c1ccc2c(N(C)C)c([N+](=O)[O-])[nH]c2c1 + water (O): -125
CCNC(=O)COP(=O)(OC)OC + water (O) → CCNC(=O)COP(=O)(O)OC + methanol (CO): 10
CCNC(=O)COP(=O)(OC)OC + chlorine (ClCl) → COP(=O)(OC)OCC(=O)NCCCl + hydrogen chloride (Cl): -117
CCNC(=O)COP(=O)(OC)OC + water (O) → CCNC(=O)CO + COP(=O)(O)OC: 10
CCNC(=O)COP(=O)(OC)OC + chlorine (ClCl) → CCNC(=O)COP(=O)(OC)OCCl + hydrogen chloride (Cl): -119
N#CCC#Cc1ccc(C#N)cc1 + nitric acid (O[N+](=O)[O-]) → N#CCC#Cc1ccc(C#N)cc1[N+](=O)[O-] + water (O): -98
N#CCC#Cc1ccc(C#N)cc1 + methane (C) → CC#Cc1ccc(C#N)cc1 + acetonitrile (CC#N): -18
N#CCC#Cc1ccc(C#N)cc1 + chlorine (ClCl) → N#CCC#Cc1ccc(C#N)cc1Cl + hydrogen chloride (Cl): -115
N#CCC#Cc1ccc(C#N)cc1 + hydrogen ([H][H]) → N#CCC=Cc1ccc(C#N)cc1: -183